**Calculated bond strengths (gas phase, 298.15 K, machine-learned potential, ±0.02 eV)**

CC(C)COCCl

bond	radicals formed	bond dissociation enthalpy (eV)
C-H	[CH2]C(C)COCCl + hydrogen atom ([H])	4.420
C-H	C[C](C)COCCl + hydrogen atom ([H])	4.235
C-H	CC(C)[CH]OCCl + hydrogen atom ([H])	4.213
C-H	CC(C)CO[CH]Cl + hydrogen atom ([H])	4.177
C-C	methyl radical ([CH3]) + C[CH]COCCl	3.892
C-C	isopropyl radical (C[CH]C) + [CH2]OCCl	3.798
C-O	[CH2]C(C)C + [O]CCl	3.771
C-O	CC(C)C[O] + [CH2]Cl	3.748
C-Cl	[CH2]OCC(C)C + chlorine atom ([Cl])	3.622

NC(=O)NC(F)(F)F

bond	radicals formed	bond dissociation enthalpy (eV)
C-F	NC(=O)N[C](F)F + fluorine atom ([F])	5.394
N-H	[NH]C(=O)NC(F)(F)F + hydrogen atom ([H])	4.836
N-H	NC(=O)[N]C(F)(F)F + hydrogen atom ([H])	4.833
C-N	[NH]C(N)=O + F[C](F)F	4.437
C-N	amino radical ([NH2]) + O=[C]NC(F)(F)F	4.347
C-N	N[C]=O + [NH]C(F)(F)F	4.170

O=CN1CCC(CO)C1

bond	radicals formed	bond dissociation enthalpy (eV)
O-H	[O]CC1CCN(C=O)C1 + hydrogen atom ([H])	4.570
C-H	O=CN1C[CH]C(CO)C1 + hydrogen atom ([H])	4.294
C-H	O=CN1CC[C](CO)C1 + hydrogen atom ([H])	4.265
C-H	O=CN1CCC([CH]O)C1 + hydrogen atom ([H])	4.133
C-O	[CH2]C1CCN(C=O)C1 + hydroxyl radical ([OH])	4.092
C-H	O=[C]N1CCC(CO)C1 + hydrogen atom ([H])	4.083
C-N	formyl radical ([CH]=O) + OCC1CC[N]C1	4.011
C-H	O=CN1[CH]CC(CO)C1 + hydrogen atom ([H])	3.969
C-H	O=CN1[CH]C(CO)CC1 + hydrogen atom ([H])	3.958
C-C	O=CN1C[CH]CC1 + [CH2]O	3.717

NC1CCC(=O)N1

bond	radicals formed	bond dissociation enthalpy (eV)
N-H	NC1CCC(=O)[N]1 + hydrogen atom ([H])	4.727
N-H	[NH]C1CCC(=O)N1 + hydrogen atom ([H])	4.424
C-H	NC1[CH]CC(=O)N1 + hydrogen atom ([H])	4.279
C-H	NC1C[CH]C(=O)N1 + hydrogen atom ([H])	4.147
C-H	N[C]1CCC(=O)N1 + hydrogen atom ([H])	4.004
C-N	amino radical ([NH2]) + O=C1CC[CH]N1	3.646